# Reaction energies (calculated, gas phase, 298.15 K, ±2 kJ/mol)

reaction	type	heat of reaction (kJ/mol)
COOCC(=O)CO + hydroxylamine, NO = COOCC(CO)=NO + water, O	oxime formation	-36
COOCC(=O)CO + hydrogen, [H][H] = methanol, CO + O=C(CO)CO	reduction of the peroxide with hydrogen	-290
COOCC(=O)CO + methane, C = methanol, CO + COOCC(C)=O	exchange of groups with methane	25
COOCC(=O)CO + hydrogen, [H][H] = COOCC(O)CO	hydrogenation of the C=O bond	-72